Calculated positions (Å), molecules relaxed and distorted. Atoms in the order of the SMILES, hydrogens last

# C=C[C@@H](OC)OC(=O)CN

0.28 eV higher:
21
positions
C -2.03 -0.07 -2.17
C -0.66 -0.12 -2.16
C -0.02 -0.79 -0.94
O 1.00 -1.60 -1.41
C 1.58 -2.40 -0.40
O 0.60 0.24 -0.12
C -0.14 0.74 0.87
O -1.27 0.39 1.14
C 0.62 1.82 1.62
N -0.07 2.38 2.77
H -2.66 -0.47 -1.39
H -2.52 0.41 -3.01
H -0.06 0.26 -2.86
H -0.72 -1.33 -0.30
H 2.07 -1.78 0.35
H 2.31 -3.03 -0.88
H 0.82 -3.02 0.09
H 0.85 2.61 0.90
H 1.58 1.40 1.93
H -0.97 2.73 2.48
H -0.26 1.64 3.43

Relaxed:
21
positions
C -2.03 -0.07 -2.17
C -0.71 -0.15 -2.10
C -0.02 -0.79 -0.94
O 1.00 -1.60 -1.41
C 1.58 -2.40 -0.40
O 0.60 0.24 -0.12
C -0.14 0.74 0.87
O -1.27 0.39 1.14
C 0.62 1.82 1.62
N -0.07 2.38 2.77
H -2.66 -0.47 -1.39
H -2.52 0.41 -3.01
H -0.06 0.26 -2.86
H -0.72 -1.33 -0.30
H 2.07 -1.78 0.35
H 2.31 -3.03 -0.88
H 0.82 -3.02 0.09
H 0.85 2.61 0.90
H 1.58 1.40 1.93
H -0.97 2.73 2.48
H -0.26 1.64 3.43

# O=[N+]([O-])c1ccc(-c2ccc(CCl)o2)cc1

2.78 eV higher:
24
positions
O -1.76 -3.70 3.49
N -1.19 -3.82 2.30
O -1.04 -4.82 1.78
C -0.82 -2.54 1.63
C -1.30 -1.39 2.29
C -0.92 -0.17 1.67
C -0.24 -0.24 0.43
C 0.03 1.05 -0.25
C -0.07 2.37 0.13
C 0.46 3.07 -0.97
C 0.93 2.27 -1.96
C 1.58 2.46 -3.05
Cl 3.41 2.04 -3.07
O 0.72 1.00 -1.44
C 0.01 -1.43 -0.20
C -0.31 -2.58 0.38
H -1.71 -1.38 3.18
H -1.16 0.73 2.12
H -0.60 2.70 0.96
H 0.51 4.25 -1.04
H 1.56 3.40 -3.45
H 1.24 1.74 -3.94
H 0.49 -1.40 -1.14
H 0.02 -3.55 0.03

Relaxed:
24
positions
O -1.76 -3.75 3.45
N -1.23 -3.82 2.35
O -0.95 -4.86 1.77
C -0.90 -2.56 1.68
C -1.22 -1.37 2.29
C -0.91 -0.18 1.66
C -0.26 -0.19 0.41
C 0.07 1.06 -0.24
C -0.11 2.37 0.09
C 0.45 3.14 -0.97
C 0.93 2.25 -1.88
C 1.64 2.41 -3.16
Cl 3.38 1.99 -3.01
O 0.71 0.98 -1.45
C 0.06 -1.41 -0.18
C -0.26 -2.61 0.44
H -1.72 -1.38 3.25
H -1.16 0.76 2.12
H -0.59 2.74 0.98
H 0.49 4.21 -1.05
H 1.58 3.44 -3.49
H 1.23 1.75 -3.92
H 0.56 -1.43 -1.14
H -0.03 -3.56 0.00